Vibrations (computed, isolated molecules, harmonic):

CC(=O)OC/C=N/CC1CC1, C8H13NO2:

Vibrational wavenumbers, cm⁻¹: 22, 41, 55, 69, 81, 99, 162, 244, 278, 312, 326, 374, 448, 521, 556, 615, 669, 779, 811, 845, 852, 885, 920, 957, 1000, 1026, 1042, 1053, 1067, 1074, 1078, 1094, 1138, 1143, 1201, 1204, 1224, 1269, 1280, 1305, 1346, 1362, 1404, 1416, 1434, 1474, 1480, 1483, 1488, 1496, 1521, 1727, 1800, 2971, 3037, 3067, 3071, 3079, 3141, 3143, 3147, 3166, 3178, 3183, 3228, 3242
Zero-point energy: 533.6 kJ/mol
Entropy at 298.15 K (vibrations below 60 cm^-1 counted as 60): 466.2 J/(mol K)
Rotational constants (GHz): 3.000, 0.389, 0.372

CC(=O)OC/C=N\CCN, C6H12N2O2:

Vibrational wavenumbers, cm⁻¹: 40, 54, 85, 94, 117, 152, 225, 280, 290, 344, 346, 412, 454, 554, 594, 613, 690, 804, 845, 877, 891, 928, 1000, 1006, 1060, 1074, 1080, 1093, 1114, 1141, 1189, 1259, 1277, 1314, 1343, 1364, 1375, 1410, 1422, 1427, 1481, 1488, 1492, 1507, 1517, 1674, 1723, 1795, 3002, 3023, 3068, 3078, 3083, 3092, 3097, 3141, 3144, 3184, 3492, 3583
Zero-point energy: 492.3 kJ/mol
Entropy at 298.15 K (vibrations below 60 cm^-1 counted as 60): 440.4 J/(mol K)
Rotational constants (GHz): 2.653, 0.736, 0.639

CC(=O)OC/C=N\CCO, C6H11NO3:

Vibrational wavenumbers, cm⁻¹: 37, 75, 88, 95, 122, 165, 226, 280, 287, 342, 414, 455, 556, 563, 595, 616, 690, 803, 855, 879, 925, 1001, 1037, 1057, 1075, 1080, 1094, 1102, 1128, 1228, 1269, 1280, 1312, 1363, 1371, 1398, 1411, 1417, 1426, 1480, 1488, 1494, 1504, 1516, 1726, 1790, 3021, 3033, 3069, 3082, 3089, 3093, 3104, 3144, 3150, 3185, 3762
Zero-point energy: 459.7 kJ/mol
Entropy at 298.15 K (vibrations below 60 cm^-1 counted as 60): 433.4 J/(mol K)
Rotational constants (GHz): 2.531, 0.797, 0.677

CC(=O)OC/C=N/CCc1ccccc1, C12H15NO2:

Vibrational wavenumbers, cm⁻¹: 29, 34, 54, 66, 79, 95, 116, 127, 170, 240, 285, 320, 346, 374, 414, 450, 491, 503, 531, 581, 607, 628, 658, 714, 767, 785, 826, 865, 871, 916, 931, 979, 991, 998, 1008, 1019, 1037, 1048, 1052, 1071, 1075, 1087, 1108, 1154, 1171, 1199, 1220, 1232, 1250, 1265, 1295, 1333, 1351, 1363, 1367, 1379, 1403, 1417, 1479, 1483, 1485, 1487, 1488, 1505, 1532, 1631, 1653, 1731, 1806, 2986, 3020, 3050, 3062, 3080, 3087, 3104, 3141, 3158, 3164, 3178, 3179, 3188, 3196, 3204
Zero-point energy: 656.9 kJ/mol
Entropy at 298.15 K (vibrations below 60 cm^-1 counted as 60): 514.0 J/(mol K)
Rotational constants (GHz): 0.754, 0.527, 0.360

CC(=O)OC/C=N\CCc1ccccc1, C12H15NO2:

Vibrational wavenumbers, cm⁻¹: 18, 28, 46, 54, 73, 85, 99, 146, 182, 232, 264, 322, 347, 374, 411, 439, 493, 519, 581, 598, 607, 628, 666, 713, 766, 785, 825, 857, 862, 915, 929, 985, 989, 999, 1006, 1018, 1024, 1043, 1050, 1064, 1072, 1085, 1103, 1119, 1174, 1199, 1212, 1233, 1261, 1272, 1283, 1331, 1350, 1363, 1367, 1379, 1408, 1426, 1482, 1485, 1487, 1489, 1492, 1520, 1533, 1631, 1654, 1721, 1802, 3016, 3050, 3062, 3067, 3089, 3104, 3107, 3123, 3144, 3166, 3177, 3182, 3188, 3197, 3209
Zero-point energy: 657.1 kJ/mol
Entropy at 298.15 K (vibrations below 60 cm^-1 counted as 60): 517.3 J/(mol K)
Rotational constants (GHz): 0.817, 0.426, 0.331

CC(=O)OC/C=N/CCl, C5H8ClNO2:

Vibrational wavenumbers, cm⁻¹: 47, 60, 78, 98, 176, 202, 234, 245, 319, 412, 492, 595, 631, 711, 756, 804, 871, 938, 988, 1023, 1070, 1075, 1084, 1143, 1250, 1272, 1311, 1317, 1379, 1404, 1421, 1471, 1478, 1482, 1488, 1759, 1812, 3062, 3067, 3080, 3103, 3118, 3144, 3164, 3182
Zero-point energy: 345.8 kJ/mol
Entropy at 298.15 K (vibrations below 60 cm^-1 counted as 60): 422.2 J/(mol K)
Rotational constants (GHz): 3.323, 0.588, 0.557